Calculated conformers of COC(=O)[C@H]1CC[C@](OC)(C(C)C)CO1 (isolated molecules, atoms numbered as in the SMILES, hydrogens last, ±0.1 kcal/mol):

conformer	shape	ΔE (kcal/mol)
1	C1-O2-C3-O4 1°; O2-C3-C5-C6 70°; C7-C8-O9-C10 178°; C7-C8-C11-C12 60°	0.00
2	C1-O2-C3-O4 0°; O2-C3-C5-C6 68°; C7-C8-O9-C10 -58°; C7-C8-C11-C12 173°; C3 on C5 equatorial; O9 on C8 axial; C11 on C8 equatorial	0.27
3	C1-O2-C3-O4 -5°; O2-C3-C5-C6 -156°; C7-C8-O9-C10 166°; C7-C8-C11-C12 56°	1.20
4	C1-O2-C3-O4 2°; O2-C3-C5-C6 86°; C7-C8-O9-C10 72°; C7-C8-C11-C12 68°	1.42
5	C1-O2-C3-O4 0°; O2-C3-C5-C6 -106°; C7-C8-O9-C10 -69°; C7-C8-C11-C12 171°	1.45